Geometry and vibrations, computed (isolated molecules, Å, at the energy minimum)

**O=C(/C=C\[C@H](O)C(F)(F)F)c1ccco1, C9H7F3O3**

22
O=C(/C=C\[C@H](O)C(F)(F)F)c1ccco1
O 0.27 -1.21 -0.85
C 0.05 -0.67 0.23
C 0.39 0.73 0.53
C 0.68 1.64 -0.41
C 0.72 1.36 -1.90
O 1.81 0.57 -2.28
C 0.84 2.66 -2.67
F 0.81 2.46 -3.98
F 1.96 3.32 -2.38
F -0.19 3.47 -2.36
C -0.58 -1.45 1.29
C -1.03 -2.74 1.31
C -1.56 -2.96 2.61
C -1.39 -1.80 3.29
O -0.80 -0.86 2.51
H 0.37 1.03 1.57
H 0.91 2.65 -0.09
H -0.23 0.91 -2.21
H 1.59 -0.32 -1.96
H -0.97 -3.43 0.48
H -2.00 -3.86 2.99
H -1.63 -1.49 4.29

Vibrational wavenumbers, cm⁻¹: 22, 52, 69, 86, 112, 157, 177, 188, 246, 271, 330, 365, 422, 463, 491, 511, 558, 583, 598, 604, 630, 694, 734, 775, 803, 826, 864, 899, 900, 911, 926, 1005, 1027, 1041, 1060, 1117, 1143, 1156, 1189, 1226, 1247, 1264, 1286, 1306, 1316, 1348, 1425, 1441, 1489, 1512, 1616, 1660, 1704, 3039, 3177, 3209, 3266, 3277, 3292, 3724
Zero-point energy: 95.5 kcal/mol
Entropy at 298.15 K (vibrations below 60 cm^-1 counted as 60): 483.1 J/(mol K)
Rotational constants (GHz): 1.875, 0.240, 0.227

**O=C(/C=C/[C@H](O)C(F)F)[C@H]1CO1, C7H8F2O3**

20
O=C(/C=C/[C@H](O)C(F)F)[C@H]1CO1
O -0.83 -0.87 2.41
C -0.74 0.13 1.73
C -0.13 0.15 0.38
C 0.38 -0.98 -0.12
C 1.02 -1.07 -1.47
O 1.02 0.20 -2.09
C 0.27 -2.06 -2.34
F 0.87 -2.10 -3.56
F 0.35 -3.30 -1.81
C -1.24 1.43 2.28
C -0.42 2.64 2.15
O -1.57 2.45 1.33
H -0.11 1.07 -0.17
H 0.34 -1.89 0.46
H 2.04 -1.46 -1.36
H 1.44 0.10 -2.95
H -0.78 -1.79 -2.49
H -1.92 1.34 3.12
H -0.51 3.41 2.90
H 0.53 2.58 1.63

Vibrational wavenumbers, cm⁻¹: 24, 67, 73, 90, 113, 139, 203, 248, 266, 294, 354, 376, 437, 477, 491, 564, 587, 671, 713, 861, 866, 890, 928, 956, 993, 1026, 1088, 1098, 1129, 1151, 1161, 1169, 1174, 1204, 1249, 1261, 1296, 1320, 1351, 1383, 1402, 1423, 1440, 1528, 1694, 1752, 3006, 3114, 3116, 3176, 3181, 3215, 3221, 3836
Zero-point energy: 92.7 kcal/mol
Entropy at 298.15 K (vibrations below 60 cm^-1 counted as 60): 459.7 J/(mol K)
Rotational constants (GHz): 2.002, 0.395, 0.347

**O=C(/C=C\[C@H](O)C(F)F)[C@H]1CO1, C7H8F2O3**

20
O=C(/C=C\[C@H](O)C(F)F)[C@H]1CO1
O 0.12 0.72 1.64
C 0.11 1.19 0.51
C 0.01 0.40 -0.72
C -0.27 -0.92 -0.75
C -0.50 -1.79 0.46
O 0.63 -1.94 1.28
C -0.89 -3.19 0.03
F -2.06 -3.14 -0.66
F 0.04 -3.72 -0.80
C 0.22 2.68 0.37
C 1.21 3.24 -0.55
O -0.17 3.25 -0.87
H 0.12 0.93 -1.65
H -0.34 -1.40 -1.72
H -1.35 -1.39 1.03
H 0.73 -1.09 1.72
H -1.01 -3.86 0.88
H -0.05 3.23 1.26
H 1.82 2.57 -1.15
H 1.65 4.21 -0.32

Vibrational wavenumbers, cm⁻¹: 27, 59, 91, 105, 130, 186, 193, 233, 255, 323, 388, 431, 490, 504, 562, 610, 636, 721, 752, 799, 839, 884, 902, 948, 971, 1008, 1068, 1098, 1104, 1140, 1162, 1170, 1178, 1238, 1253, 1265, 1269, 1342, 1375, 1399, 1409, 1454, 1479, 1528, 1662, 1728, 3020, 3116, 3128, 3175, 3178, 3205, 3217, 3730
Zero-point energy: 93.1 kcal/mol
Entropy at 298.15 K (vibrations below 60 cm^-1 counted as 60): 449.8 J/(mol K)
Rotational constants (GHz): 2.257, 0.412, 0.387

**O=C(/C=C/[C@H](O)C(F)F)Oc1ccccc1, C11H10F2O3**

26
O=C(/C=C/[C@H](O)C(F)F)Oc1ccccc1
O 0.43 0.34 -1.33
C 0.11 0.21 -0.19
C -1.15 0.70 0.43
C -2.04 1.34 -0.32
C -3.32 1.88 0.21
O -3.45 1.58 1.57
C -4.50 1.28 -0.55
F -5.65 1.82 -0.04
F -4.44 1.63 -1.85
O 0.85 -0.44 0.75
C 2.08 -0.96 0.35
C 2.27 -2.32 0.50
C 3.51 -2.87 0.18
C 4.54 -2.05 -0.29
C 4.32 -0.69 -0.44
C 3.09 -0.13 -0.12
H -1.30 0.52 1.49
H -1.83 1.49 -1.37
H -3.36 2.96 0.03
H -4.26 1.98 1.89
H -4.56 0.20 -0.46
H 1.46 -2.93 0.87
H 3.67 -3.93 0.29
H 5.50 -2.48 -0.54
H 5.11 -0.05 -0.81
H 2.91 0.93 -0.23

Vibrational wavenumbers, cm⁻¹: 19, 27, 44, 58, 79, 103, 139, 168, 215, 234, 285, 298, 358, 391, 407, 417, 440, 490, 509, 560, 591, 622, 652, 699, 711, 751, 807, 835, 841, 878, 922, 968, 981, 995, 1003, 1018, 1022, 1045, 1090, 1095, 1128, 1150, 1163, 1172, 1183, 1189, 1235, 1239, 1293, 1322, 1323, 1341, 1349, 1383, 1425, 1440, 1491, 1530, 1644, 1649, 1719, 1799, 3008, 3114, 3187, 3187, 3196, 3207, 3214, 3220, 3230, 3839
Zero-point energy: 122.0 kcal/mol
Entropy at 298.15 K (vibrations below 60 cm^-1 counted as 60): 516.6 J/(mol K)
Rotational constants (GHz): 1.858, 0.165, 0.161

**O=C(/C=C\[C@H](O)C1CC1)C(F)F, C8H10F2O2**

22
O=C(/C=C\[C@H](O)C1CC1)C(F)F
O 0.59 1.40 -1.93
C 1.49 1.55 -1.12
C 1.46 1.11 0.28
C 0.60 0.20 0.75
C -0.46 -0.52 -0.05
O -1.52 0.35 -0.39
C -1.02 -1.68 0.73
C -2.37 -2.24 0.38
C -2.18 -1.46 1.66
C 2.75 2.28 -1.57
F 2.92 3.39 -0.81
F 3.82 1.49 -1.38
H 2.21 1.53 0.93
H 0.66 -0.06 1.80
H 0.00 -0.90 -0.97
H -1.17 0.93 -1.08
H -0.27 -2.39 1.05
H -2.91 -1.75 -0.41
H -2.50 -3.31 0.45
H -2.19 -2.01 2.59
H -2.60 -0.47 1.69
H 2.69 2.57 -2.62

Vibrational wavenumbers, cm⁻¹: 27, 38, 70, 93, 133, 160, 199, 222, 267, 296, 381, 428, 434, 477, 550, 592, 615, 729, 742, 790, 804, 824, 842, 879, 939, 1004, 1011, 1037, 1053, 1062, 1088, 1108, 1137, 1146, 1178, 1208, 1228, 1235, 1249, 1277, 1335, 1378, 1382, 1396, 1438, 1464, 1468, 1519, 1658, 1745, 3006, 3134, 3153, 3154, 3157, 3161, 3196, 3244, 3256, 3770
Zero-point energy: 108.0 kcal/mol
Entropy at 298.15 K (vibrations below 60 cm^-1 counted as 60): 457.2 J/(mol K)
Rotational constants (GHz): 2.692, 0.381, 0.369

**O=C(/C=C/[C@H](O)C1CC1)C1CCC1, C11H16O2**

29
O=C(/C=C/[C@H](O)C1CC1)C1CCC1
O -1.26 -1.40 -1.41
C -0.17 -1.31 -0.88
C 0.22 -0.13 -0.07
C -0.63 0.88 0.13
C -0.34 2.10 0.94
O 1.00 2.05 1.39
C -1.31 2.22 2.09
C -2.61 2.93 1.88
C -1.52 3.57 2.70
C 0.88 -2.37 -1.03
C 0.59 -3.58 -1.93
C 2.04 -3.47 -2.47
C 2.08 -2.01 -1.96
H 1.22 -0.10 0.35
H -1.62 0.82 -0.31
H -0.49 2.97 0.29
H 1.10 2.73 2.06
H -1.31 1.37 2.76
H -2.80 3.34 0.90
H -3.48 2.55 2.40
H -1.66 3.64 3.77
H -1.00 4.41 2.26
H 1.25 -2.66 -0.05
H 0.29 -4.51 -1.45
H -0.14 -3.32 -2.69
H 2.20 -3.64 -3.53
H 2.72 -4.10 -1.90
H 2.99 -1.65 -1.50
H 1.77 -1.32 -2.74

Vibrational wavenumbers, cm⁻¹: 22, 32, 60, 88, 105, 113, 148, 196, 226, 244, 281, 304, 320, 365, 424, 491, 567, 627, 669, 743, 778, 789, 824, 839, 843, 897, 907, 919, 940, 954, 956, 964, 999, 1017, 1039, 1044, 1052, 1082, 1107, 1140, 1149, 1167, 1170, 1203, 1208, 1219, 1230, 1238, 1253, 1262, 1276, 1280, 1300, 1320, 1328, 1393, 1404, 1438, 1474, 1486, 1493, 1517, 1519, 1691, 1749, 2959, 3056, 3064, 3069, 3079, 3120, 3131, 3140, 3143, 3149, 3168, 3171, 3194, 3231, 3244, 3837
Zero-point energy: 156.7 kcal/mol
Entropy at 298.15 K (vibrations below 60 cm^-1 counted as 60): 489.9 J/(mol K)
Rotational constants (GHz): 2.333, 0.291, 0.268